Conformers (computed, gas phase, atoms numbered as in the SMILES, hydrogens last, from a machine-learned potential, ±0.1 kcal/mol):

**c1ccc2nc(COC3CC3)nnc2c1**

conformer: shape | relative energy (kcal/mol)
- 1: N5-C6-C7-O8 -109°; C6-C7-O8-C9 64°; C7-O8-C9-C10 -161° | 0.00
- 2: N5-C6-C7-O8 -79°; C6-C7-O8-C9 -64°; C7-O8-C9-C10 93° | 0.02
- 3: N5-C6-C7-O8 -95°; C6-C7-O8-C9 -82°; C7-O8-C9-C10 -150° | 0.25
- 4: N5-C6-C7-O8 -99°; C6-C7-O8-C9 -173°; C7-O8-C9-C10 81° | 0.38
- 5: N5-C6-C7-O8 108°; C6-C7-O8-C9 -68°; C7-O8-C9-C10 -149° | 0.51

**CN(c1cccnc1)[C@@H]1C[C@](C)(N(C)C)C1**

- 1: C1-N2-C3-C4 -59°; C1-N2-C9-C10 164°; C10-C11-N13-C14 67° | 0.00
- 2: C1-N2-C3-C4 -122°; C1-N2-C9-C10 -62°; C10-C11-N13-C14 67° | 0.01
- 3: C1-N2-C3-C4 -34°; C1-N2-C9-C10 151°; C10-C11-N13-C14 -166° | 0.44
- 4: C1-N2-C3-C4 -172°; C1-N2-C9-C10 67°; C10-C11-N13-C14 -166° | 0.70

**O=C(OCS[C@]12CCCC[C@H]1C2)c1ccccc1**

- 1: O1-C2-O3-C4 -8°; C2-O3-C4-S5 -108°; O3-C4-S5-C6 72°; C4-S5-C6-C7 71°; O1-C2-C13-C14 174° | 0.00
- 2: O1-C2-O3-C4 7°; C2-O3-C4-S5 104°; O3-C4-S5-C6 -72°; C4-S5-C6-C7 -67°; O1-C2-C13-C14 4° | 0.95
- 3: O1-C2-O3-C4 7°; C2-O3-C4-S5 80°; O3-C4-S5-C6 68°; C4-S5-C6-C7 70°; O1-C2-C13-C14 -1° | 1.36
- 4: O1-C2-O3-C4 4°; C2-O3-C4-S5 81°; O3-C4-S5-C6 76°; C4-S5-C6-C7 -78°; O1-C2-C13-C14 -180° | 1.42
- 5: O1-C2-O3-C4 3°; C2-O3-C4-S5 161°; O3-C4-S5-C6 -74°; C4-S5-C6-C7 85°; O1-C2-C13-C14 1° | 1.92

**O=C(OCS[C@]12CCCC[C@@H]1C2)c1ccccc1**

- 1: O1-C2-O3-C4 -8°; C2-O3-C4-S5 -106°; O3-C4-S5-C6 67°; C4-S5-C6-C7 -99°; O1-C2-C13-C14 -4° | 0.00
- 2: O1-C2-O3-C4 -7°; C2-O3-C4-S5 -108°; O3-C4-S5-C6 65°; C4-S5-C6-C7 -102°; O1-C2-C13-C14 -5° | 0.03
- 3: O1-C2-O3-C4 -2°; C2-O3-C4-S5 -162°; O3-C4-S5-C6 71°; C4-S5-C6-C7 -99°; O1-C2-C13-C14 -179° | 0.90
- 4: O1-C2-O3-C4 1°; C2-O3-C4-S5 175°; O3-C4-S5-C6 -76°; C4-S5-C6-C7 -87°; O1-C2-C13-C14 -1° | 1.16

**C=C(C)N(C)C(=O)O**

- 1: C1-C2-N4-C5 0°; C2-N4-C6-O7 0°; N4-C6-O8-H17 180° | 0.00
- 2: C1-C2-N4-C5 0°; C2-N4-C6-O7 179°; N4-C6-O8-H17 180° | 0.67
- 3: C1-C2-N4-C5 128°; C2-N4-C6-O7 -177°; N4-C6-O8-H17 -179° | 1.16
- 4: C1-C2-N4-C5 179°; C2-N4-C6-O7 0°; N4-C6-O8-H17 -180° | 2.52
- 5: C1-C2-N4-C5 -134°; C2-N4-C6-O7 175°; N4-C6-O8-H17 0° | 3.80

**O=C(O)c1ccc2ccccc2n1**

- 1: O1-C2-O3-H14 -180°; O1-C2-C4-C5 0°; hydrogen bond O3-H···N13 1.98 Å | 0.00
- 2: O1-C2-O3-H14 0°; O1-C2-C4-C5 0° | 3.83
- 3: O1-C2-O3-H14 0°; O1-C2-C4-C5 -180° | 5.37